Conformers of COc1cccc(S(=O)(=O)NCNC(C)=O)c1 (calculated, isolated molecules, atoms numbered as in the SMILES, hydrogens last, from a machine-learned potential, ±0.004 eV):

conformer: shape, energy above the lowest (eV)
- 1: C1-O2-C3-C4 -178°; C6-C7-S8-O9 178°; C7-S8-N11-C12 -67°; S8-N11-C12-N13 74°; N11-C12-N13-C14 58°, 0.000
- 2: C1-O2-C3-C4 -177°; C6-C7-S8-O9 176°; C7-S8-N11-C12 -68°; S8-N11-C12-N13 74°; N11-C12-N13-C14 59°, 0.003
- 3: C1-O2-C3-C4 179°; C6-C7-S8-O9 -36°; C7-S8-N11-C12 92°; S8-N11-C12-N13 73°; N11-C12-N13-C14 66°, 0.055
- 4: C1-O2-C3-C4 0°; C6-C7-S8-O9 165°; C7-S8-N11-C12 -64°; S8-N11-C12-N13 -156°; N11-C12-N13-C14 -65°, 0.138
- 5: C1-O2-C3-C4 -2°; C6-C7-S8-O9 -21°; C7-S8-N11-C12 -66°; S8-N11-C12-N13 -154°; N11-C12-N13-C14 -66°, 0.144